Relaxed molecules: calculated positions (Å); atoms in the order of the SMILES, hydrogens last

CC(=O)N[C@@H]1C[C@H]1[S@@](C)=O

21
CC(=O)N[C@@H]1C[C@H]1[S@@](C)=O
C -3.096 -1.042 -0.606
C -1.833 -0.276 -0.315
O -1.741 0.505 0.615
N -0.787 -0.512 -1.158
C 0.422 0.234 -1.042
C 1.716 -0.440 -1.374
C 1.374 -0.145 0.057
S 2.253 1.182 0.846
C 1.101 1.368 2.206
O 3.510 0.636 1.407
H -3.866 -0.337 -0.912
H -3.430 -1.519 0.311
H -2.971 -1.794 -1.381
H -0.938 -1.068 -1.980
H 0.342 1.290 -1.263
H 1.686 -1.477 -1.673
H 2.480 0.160 -1.845
H 1.098 -0.969 0.701
H 1.135 0.455 2.798
H 1.440 2.212 2.802
H 0.101 1.534 1.807

CC(=O)C[C@@](N)(O)C1CC1

23
CC(=O)C[C@@](N)(O)C1CC1
C -0.754 -1.033 -3.208
C -0.170 -1.158 -1.829
O 0.365 -2.187 -1.458
C -0.283 0.055 -0.937
C -0.008 -0.212 0.542
N -1.008 -1.134 1.041
O 1.329 -0.677 0.702
C -0.129 1.075 1.320
C 0.596 1.233 2.625
C 1.029 2.020 1.416
H -0.436 -1.868 -3.827
H -0.467 -0.086 -3.663
H -1.842 -1.036 -3.125
H -1.278 0.488 -1.058
H 0.435 0.794 -1.304
H -0.881 -1.241 2.040
H -0.878 -2.046 0.620
H 1.396 -1.465 0.152
H -1.117 1.510 1.260
H 0.089 1.756 3.421
H 1.241 0.424 2.928
H 1.951 1.710 0.949
H 0.819 3.078 1.393